Enthalpies of homolysis of OB(O)N1CCSC1O (calculated, isolated molecules, 298.15 K, some bonds left out, from a machine-learned potential, ±0.5 kcal/mol)

bond  radicals formed         enthalpy of homolysis (kcal/mol)
B-O   [OH] + O[B]N1CCSC1O     147.6
B-N   O[B]O + OC1[N]CCS1      122.6
O-H   [O]B(O)N1CCSC1O + [H]   119.4
C-H   OB(O)N1C[CH]SC1O + [H]  93.8
C-H   OB(O)N1[CH]CSC1O + [H]  92.9
C-O   OB(O)N1[CH]SCC1 + [OH]  92.7
C-H   OB(O)N1CCS[C]1O + [H]   91.9